Tautomeric equilibria, computed (isolated molecules, 298.15 K, machine-learned potential, ±2 kJ/mol):

tautomer A,tautomer B,ΔH (A to B) (kJ/mol),ΔG (A to B) (kJ/mol)
C=CC(=O)OCCC(C)=O,C=CC(=O)OCC=C(C)O,23,30
C=CC(=O)OCCC(C)=O,C=CC(=O)OCCC(=C)O,48,55
C=CC(=O)OCOC(C)=O,C=CC(=O)OCOC(=C)O,105,111
CC#CCOC(=O)C=CCC(C)=O,CC#CCOC(=O)C=CC=C(C)O,15,19
CC#CCOC(=O)C=CCC(C)=O,CC#CCOC(=O)CC=CC(C)=O,-3,-1
CC#CCOC(=O)C=CCC(C)=O,CC#CCOC(O)=CC=CC(C)=O,71,74
CC#CCOC(=O)C=CCC(C)=O,C=C(O)C=CC=C(O)OCC#CC,125,128